Calculated effects of one substituent (gas phase, 298.15 K, machine-learned potential, ±2 kJ/mol)

Bond dissociation enthalpy:

substituent: molecule | product | bond dissociation enthalpy (kJ/mol)
aminomethyl: NCCOC(=O)c1cccc(F)c1 | NCCOC(=O)c1c[c]cc(F)c1 + [H] | 474
phenyl: O=C(OCc1ccccc1)c1cccc(F)c1 | O=C(OCc1ccccc1)c1c[c]cc(F)c1 + [H] | 474
ethyl: CCCOC(=O)c1cccc(F)c1 | CCCOC(=O)c1c[c]cc(F)c1 + [H] | 474
amino: NCOC(=O)c1cccc(F)c1 | NCOC(=O)c1c[c]cc(F)c1 + [H] | 474
formyl: O=CCOC(=O)c1cccc(F)c1 | O=CCOC(=O)c1c[c]cc(F)c1 + [H] | 474
carboxy: O=C(O)COC(=O)c1cccc(F)c1 | O=C(O)COC(=O)c1c[c]cc(F)c1 + [H] | 474
acetoxy: CC(=O)OCOC(=O)c1cccc(F)c1 | CC(=O)OCOC(=O)c1c[c]cc(F)c1 + [H] | 475
hydroxymethyl: O=C(OCCO)c1cccc(F)c1 | O=C(OCCO)c1c[c]cc(F)c1 + [H] | 475
chloro: O=C(OCCl)c1cccc(F)c1 | O=C(OCCl)c1c[c]cc(F)c1 + [H] | 475
carbamoyl: NC(=O)COC(=O)c1cccc(F)c1 | NC(=O)COC(=O)c1c[c]cc(F)c1 + [H] | 475
trifluoromethyl: O=C(OCC(F)(F)F)c1cccc(F)c1 | O=C(OCC(F)(F)F)c1c[c]cc(F)c1 + [H] | 475
cyano: N#CCOC(=O)c1cccc(F)c1 | N#CCOC(=O)c1c[c]cc(F)c1 + [H] | 475

substituent: molecule | product | bond dissociation enthalpy (kJ/mol)
hydroxymethyl: CS(=O)COC(=S)CCO | CS(=O)[CH]OC(=S)CCO + [H] | 411
H: CC(=S)OCS(C)=O | CC(=S)O[CH]S(C)=O + [H] | 411
methyl: CCC(=S)OCS(C)=O | CCC(=S)O[CH]S(C)=O + [H] | 412
isopropyl: CC(C)CC(=S)OCS(C)=O | CC(C)CC(=S)O[CH]S(C)=O + [H] | 413
fluoromethyl: CS(=O)COC(=S)CCF | CS(=O)[CH]OC(=S)CCF + [H] | 413
4-(trifluoromethyl)phenyl: CS(=O)COC(=S)Cc1ccc(C(F)(F)F)cc1 | CS(=O)[CH]OC(=S)Cc1ccc(C(F)(F)F)cc1 + [H] | 413
carboxy: CS(=O)COC(=S)CC(=O)O | CS(=O)[CH]OC(=S)CC(=O)O + [H] | 415

Deprotonation enthalpy:

substituent: molecule | product | deprotonation enthalpy (kJ/mol)
methylsulfonyl: CSc1cccc(NCS(C)(=O)=O)c1 | CSc1cccc([N-]CS(C)(=O)=O)c1 | 1443
nitro: CSc1cccc(NC[N+](=O)[O-])c1 | CSc1cccc([N-]C[N+](=O)[O-])c1 | 1450
trifluoromethyl: CSc1cccc(NCC(F)(F)F)c1 | CSc1cccc([N-]CC(F)(F)F)c1 | 1461
carbamoyl: CSc1cccc(NCC(N)=O)c1 | CSc1cccc([N-]CC(N)=O)c1 | 1472
methylthio: CSCNc1cccc(SC)c1 | CSC[N-]c1cccc(SC)c1 | 1477
mercapto: CSc1cccc(NCS)c1 | CSc1cccc([N-]CS)c1 | 1479
acetyl: CSc1cccc(NCC(C)=O)c1 | CSc1cccc([N-]CC(C)=O)c1 | 1482
acetamido: CSc1cccc(NCNC(C)=O)c1 | CSc1cccc([N-]CNC(C)=O)c1 | 1484
acetoxy: CSc1cccc(NCOC(C)=O)c1 | CSc1cccc([N-]COC(C)=O)c1 | 1485
dimethylamino: CSc1cccc(NCN(C)C)c1 | CSc1cccc([N-]CN(C)C)c1 | 1497
cyclopropyl: CSc1cccc(NCC2CC2)c1 | CSc1cccc([N-]CC2CC2)c1 | 1497
amino: CSc1cccc(NCN)c1 | CSc1cccc([N-]CN)c1 | 1499